# Enthalpies of isomers of C12H19NOSi (computed, gas phase, 298.15 K, from a machine-learned potential, ±1 kJ/mol)

{"isomer": "COc1ccc([C@@H]2N[C@H]2[Si](C)(C)C)cc1", "relative_enthalpy_kj_per_mol": 0}
{"isomer": "COc1ccc([C@@H]2N[C@@H]2[Si](C)(C)C)cc1", "relative_enthalpy_kj_per_mol": 7}